**Conformers, computed (gas phase, atoms numbered as in the SMILES, hydrogens last, ±0.004 eV)**

C1CNCC[C@@H](CCN2CC[C@@H]3CCCN[C@H]32)C1:

conformer: shape | energy above the lowest (eV)
1: C5-C6-C7-C8 -151°; C6-C7-C8-N9 -65°; C7-C8-N9-C10 -75°; C11 on C12 equatorial; N9 on C17 equatorial | 0.000
2: C5-C6-C7-C8 -162°; C6-C7-C8-N9 -73°; C7-C8-N9-C10 -65°; C11 on C12 equatorial; N9 on C17 equatorial | 0.021
3: C5-C6-C7-C8 -159°; C6-C7-C8-N9 -162°; C7-C8-N9-C10 -153°; C11 on C12 equatorial; N9 on C17 equatorial | 0.077
4: C5-C6-C7-C8 -160°; C6-C7-C8-N9 92°; C7-C8-N9-C10 70°; C11 on C12 equatorial; N9 on C17 equatorial | 0.092
5: C5-C6-C7-C8 72°; C6-C7-C8-N9 -173°; C7-C8-N9-C10 73°; C11 on C12 equatorial; N9 on C17 equatorial | 0.131

C1CNCC[C@@H](CCN2CC[C@H]3CCCN[C@H]32)C1:

1: C5-C6-C7-C8 -60°; C6-C7-C8-N9 -169°; C7-C8-N9-C10 -70°; C11 on C12 equatorial; N9 on C17 axial | 0.000
2: C5-C6-C7-C8 -168°; C6-C7-C8-N9 54°; C7-C8-N9-C10 -103°; C11 on C12 equatorial; N9 on C17 axial | 0.039
3: C5-C6-C7-C8 -169°; C6-C7-C8-N9 -74°; C7-C8-N9-C10 -67°; C11 on C12 equatorial; N9 on C17 axial | 0.046
4: C5-C6-C7-C8 -172°; C6-C7-C8-N9 55°; C7-C8-N9-C10 -97°; C11 on C12 equatorial; N9 on C17 axial | 0.062
5: C5-C6-C7-C8 -59°; C6-C7-C8-N9 -170°; C7-C8-N9-C10 72°; C11 on C12 equatorial; N9 on C17 axial | 0.072

C1CNCC[C@@]23CSCC[C@@H]2SCC[C@H]3C1:

1: differs in other angles | 0.000
2: differs in other angles | 0.045
3: differs in other angles | 0.073
4: differs in other angles | 0.113
5: differs in other angles | 0.214

C1CNCC[C@@]23CSCC[C@H]2SCC[C@H]3C1:

1: C5 on C6 axial; C15 on C6 equatorial; S12 on C11 equatorial; C5 on C6 axial; C7 on C6 equatorial; C10 on C11 equatorial; C16 on C15 equatorial | 0.000
2: differs in other angles | 0.046
3: differs in other angles | 0.106
4: differs in other angles | 0.138
5: differs in other angles | 0.285